Geometry and vibrations of CC(C)[C@H]1CCC[C@@H](Cc2ccc(B(O)O)nc2N)C1, C15H25BN2O2, calculated (gas phase, Å, at the energy minimum)

45
CC(C)[C@H]1CCC[C@@H](Cc2ccc(B(O)O)nc2N)C1
C 2.281 0.752 -3.155
C 1.402 1.863 -2.588
C 2.117 2.557 -1.432
C -0.001 1.387 -2.180
C -0.875 1.041 -3.385
C -2.290 0.669 -2.955
C -2.279 -0.471 -1.943
C -1.404 -0.144 -0.734
C -1.396 -1.315 0.242
C -0.742 -1.077 1.578
C -0.441 0.175 2.084
C 0.175 0.304 3.329
C 0.480 -0.841 4.046
B 1.189 -0.841 5.447
O 1.452 -2.027 6.053
O 1.529 0.337 6.037
N 0.173 -2.074 3.580
C -0.419 -2.184 2.397
N -0.671 -3.473 1.955
C 0.007 0.212 -1.202
H 2.532 0.021 -2.385
H 3.216 1.166 -3.530
H 1.798 0.224 -3.977
H 1.255 2.607 -3.378
H 1.517 3.375 -1.032
H 3.072 2.967 -1.760
H 2.324 1.860 -0.619
H -0.481 2.234 -1.669
H -0.432 0.199 -3.925
H -0.900 1.885 -4.078
H -2.889 0.392 -3.824
H -2.770 1.543 -2.505
H -3.296 -0.697 -1.615
H -1.889 -1.377 -2.420
H -1.842 0.732 -0.241
H -0.892 -2.158 -0.244
H -2.431 -1.641 0.411
H -0.676 1.059 1.508
H 0.422 1.274 3.735
H 1.134 -2.731 5.475
H 1.953 0.198 6.886
H -1.474 -3.590 1.362
H -0.615 -4.152 2.695
H 0.428 -0.670 -1.698
H 0.648 0.426 -0.346

Vibrational wavenumbers, cm⁻¹: 22, 33, 44, 63, 73, 88, 120, 135, 165, 177, 204, 216, 230, 251, 261, 277, 293, 295, 331, 345, 379, 387, 420, 437, 452, 458, 469, 506, 511, 536, 562, 569, 580, 596, 623, 680, 696, 730, 779, 790, 796, 839, 846, 864, 884, 897, 920, 935, 942, 954, 969, 975, 990, 1013, 1023, 1049, 1062, 1072, 1083, 1091, 1105, 1126, 1130, 1155, 1162, 1175, 1190, 1215, 1219, 1227, 1244, 1290, 1302, 1305, 1307, 1314, 1320, 1332, 1353, 1369, 1378, 1385, 1387, 1401, 1403, 1404, 1408, 1414, 1425, 1437, 1464, 1482, 1488, 1490, 1494, 1496, 1504, 1509, 1512, 1514, 1518, 1620, 1637, 1655, 2976, 2983, 2998, 3006, 3007, 3015, 3018, 3020, 3029, 3030, 3036, 3061, 3066, 3076, 3082, 3103, 3105, 3108, 3114, 3188, 3210, 3574, 3688, 3759, 3863
Zero-point energy: 247.8 kcal/mol
Entropy at 298.15 K (vibrations below 60 cm^-1 counted as 60): 606.7 J/(mol K)
Rotational constants (GHz): 0.558, 0.154, 0.134